Tautomeric equilibria (calculated, isolated molecules, 298.15 K, ±3 kJ/mol)

tautomer A: tautomer B, ΔH (A to B) (kJ/mol), ΔG (A to B) (kJ/mol)
- COC(O)=CC(OC(C)=O)c1ccc(F)cc1: COC(=O)CC(OC(C)=O)c1ccc(F)cc1, -88.4, -89.0
- C=C(O)OC(C=C(O)OC)c1ccc(F)cc1: COC(=O)CC(OC(C)=O)c1ccc(F)cc1, -212.5, -214.1
- C=C(O)OC(CC(=O)OC)c1ccc(F)cc1: COC(=O)CC(OC(C)=O)c1ccc(F)cc1, -114.8, -120.9
- C=C(O)OC(COC(F)(F)F)OC: COC(COC(F)(F)F)OC(C)=O, -111.2, -114.7
- C=C(O)OC(CS(C)(=O)=O)OC: COC(CS(C)(=O)=O)OC(C)=O, -107.3, -109.8
- C=C(O)OC(COC)COc1ccccc1: COCC(COc1ccccc1)OC(C)=O, -103.3, -108.4
- C=C(O)OC(COC)C[Si](C)(C)C: COCC(C[Si](C)(C)C)OC(C)=O, -104.1, -108.1
- C=C(O)OC(COC)C(F)(F)F: COCC(OC(C)=O)C(F)(F)F, -106.8, -110.0
- C=C(O)OC(CC#N)CCOC: COCCC(CC#N)OC(C)=O, -108.3, -113.5
- C=C(O)OC(CCOC)c1cccs1: COCCC(OC(C)=O)c1cccs1, -107.0, -109.2
- C=C(O)OC(S)CCOC: COCCC(S)OC(C)=O, -114.2, -117.7
- C=C(O)OC(CC(F)(F)F)c1ccc(OC)cc1: COc1ccc(C(CC(F)(F)F)OC(C)=O)cc1, -108.2, -111.3
- C=C(O)OC(C=[N+]([O-])O)c1ccc(OC)cc1: COc1ccc(C(C[N+](=O)[O-])OC(C)=O)cc1, -161.0, -166.0
- C=C(O)OC(C[N+](=O)[O-])c1ccc(OC)cc1: COc1ccc(C(C[N+](=O)[O-])OC(C)=O)cc1, -107.6, -110.4
- COc1ccc(C(C=[N+]([O-])O)OC(C)=O)cc1: COc1ccc(C(C[N+](=O)[O-])OC(C)=O)cc1, -56.7, -56.3
- C=C(O)OC(CC(C)C)SC: CSC(CC(C)C)OC(C)=O, -112.7, -115.5